Geometry (calculated, isolated molecules, Å, at the energy minimum)

C=CC/C=C/C=C\N, C7H11N

19
C=CC/C=C/C=C\N
N 3.479 1.385 0.075
C 1.491 0.883 -1.253
H -3.760 -2.101 0.248
C 0.795 0.075 -0.271
H 1.283 -0.109 0.682
H -1.364 -2.294 0.144
H -2.321 0.305 1.482
H -4.524 -0.633 1.070
H 1.019 1.015 -2.217
C -2.418 -0.652 0.981
C -0.410 -0.479 -0.467
H -0.487 -1.452 1.418
H 2.997 1.142 0.924
C -1.137 -1.306 0.552
H 4.097 2.165 0.214
H -0.922 -0.313 -1.410
C -3.631 -1.153 0.755
H 3.129 2.044 -1.866
C 2.682 1.477 -1.061

Rotational constants (GHz): 7.828, 0.651, 0.632

C=CC/C=C\C=C\N, C7H11N

19
C=CC/C=C\C=C\N
C -0.992 2.003 -1.364
C 0.256 0.024 1.232
C 0.751 -1.069 0.421
H 0.730 -2.492 1.972
C -2.200 1.555 -1.029
H 0.042 -0.220 2.268
N 1.495 -3.376 0.247
H -3.052 1.720 -1.672
H -0.871 2.540 -2.299
C 0.031 1.285 0.829
C 0.262 1.821 -0.550
H -2.360 1.009 -0.109
H 1.162 -4.278 0.542
C 0.947 -2.297 0.928
H 0.764 2.790 -0.477
H 0.950 1.180 -1.106
H -0.376 1.983 1.550
H 0.964 -0.893 -0.628
H 1.496 -3.287 -0.755

Rotational constants (GHz): 4.285, 0.844, 0.797

C[Si](C)(C)/C=C/c1ccc([N+](=O)[O-])cc1, C11H15NO2Si

30
C[Si](C)(C)/C=C/c1ccc([N+](=O)[O-])cc1
C -2.060 2.861 -0.077
H -2.544 3.783 -0.400
H -2.462 1.286 -2.905
N 1.932 -4.761 2.380
H 0.098 4.534 -1.933
H 2.509 -3.635 0.050
H -2.840 2.113 0.073
C 0.517 3.598 -1.562
Si -0.817 2.308 -1.354
C -0.025 0.712 -0.802
H 0.702 0.249 -1.467
H 1.275 3.268 -2.274
C 1.249 -1.887 0.114
H -0.813 -1.092 2.679
O 1.572 -5.123 3.491
H -1.009 0.541 1.043
H 0.147 -3.206 3.579
O 2.727 -5.366 1.675
H 1.016 3.804 -0.614
C -0.288 0.096 0.362
C -0.085 -1.646 2.101
C 1.784 -3.063 0.608
H 1.569 -1.534 -0.855
C 0.306 -1.158 0.850
C -1.656 2.015 -2.997
C 0.442 -2.822 2.615
H -1.586 3.057 0.886
C 1.370 -3.513 1.855
H -0.948 1.639 -3.736
H -2.082 2.941 -3.387

Rotational constants (GHz): 1.708, 0.172, 0.164

C[Si](C)(C)/C=C\c1ccc([N+](=O)[O-])cc1, C11H15NO2Si

30
C[Si](C)(C)/C=C\c1ccc([N+](=O)[O-])cc1
H -0.771 -2.387 -2.130
H 0.513 2.822 -1.202
H 1.350 -0.298 1.949
H -1.406 2.595 3.471
O 0.703 -3.850 -3.297
C 1.197 -1.708 -2.608
C 1.791 0.500 -1.939
H 3.104 -0.834 -3.017
O 2.668 -3.061 -3.755
H -1.376 -0.245 -1.007
H -3.313 1.058 1.580
H -2.917 -0.390 2.504
C -0.389 -0.381 -1.424
C 0.206 1.929 -0.665
H -2.769 -0.398 0.750
N 1.549 -2.969 -3.271
H 0.230 -1.300 1.029
H -0.998 1.092 4.297
H 0.280 2.101 3.620
C 0.537 0.662 -1.340
Si -0.863 0.801 1.842
C 2.136 -0.688 -2.566
C -0.405 2.059 0.525
H 0.118 -1.240 2.787
H 2.509 1.308 -1.896
C -2.627 0.213 1.641
C 0.317 -0.645 1.894
H -0.572 3.092 0.829
C -0.067 -1.574 -2.055
C -0.734 1.735 3.456

Rotational constants (GHz): 1.189, 0.250, 0.231

NC(=O)C1=C[C@@H](Cl)C1, C5H6ClNO

14
NC(=O)C1=C[C@@H](Cl)C1
H 2.387 0.064 -1.017
H -2.069 0.804 0.416
Cl -1.207 -2.387 1.912
H -2.145 -1.632 -0.095
C -1.293 -1.309 0.496
N 2.022 0.993 -1.105
C -0.006 -1.125 -0.258
H 0.613 -1.823 -0.802
H -1.080 0.440 1.854
O 0.489 2.484 -0.346
H 2.661 1.738 -1.319
C -1.239 0.217 0.802
C 0.013 0.203 -0.043
C 0.854 1.333 -0.493

Rotational constants (GHz): 4.924, 0.824, 0.750

O=C(c1cnn(C(F)(F)F)c1)c1cccc2nc[nH]c12, C12H7F3N4O

27
O=C(c1cnn(C(F)(F)F)c1)c1cccc2nc[nH]c12
C 2.166 -0.447 1.815
C -4.096 1.504 1.605
C -1.950 0.682 0.619
C 3.092 -1.316 1.253
C 0.961 -0.199 -0.295
H -1.708 0.037 1.443
F -5.264 1.097 1.142
H 1.544 -1.233 -2.912
N -3.244 2.138 -0.537
H 0.447 0.798 1.531
C -0.108 0.331 -1.162
H 2.252 -0.178 2.857
H 3.565 -2.819 -2.979
C 1.121 0.100 1.059
C -2.186 1.830 -1.258
F -3.744 0.728 2.623
F -4.234 2.744 2.041
N 2.100 -1.520 -2.124
H 3.894 -1.742 1.837
O -0.004 0.262 -2.382
C 1.926 -1.046 -0.853
C 3.206 -2.324 -2.093
N 3.756 -2.419 -0.911
C 2.969 -1.615 -0.103
C -1.324 0.926 -0.583
H -2.049 2.258 -2.236
N -3.087 1.422 0.603

Rotational constants (GHz): 0.885, 0.159, 0.142